# Calculated isomers (isolated molecules, 298.15 K)

## C11H15NO (±2 kJ/mol)

| isomer | relative enthalpy (kJ/mol) |
| --- | --- |
| CN(C)/C=C/c1cccc(CO)c1 | 0 |
| CN(C)c1cccc(/C=C/CO)c1 | 12 |

## C4H6F3NS (±0.8 kJ/mol)

| isomer | relative enthalpy (kJ/mol) |
| --- | --- |
| CS[C@@H]1N[C@H]1C(F)(F)F | 0 |
| CS[C@@H]1N[C@@H]1C(F)(F)F | 15 |

## C4H8BrNO (±0.7 kJ/mol)

| isomer | relative enthalpy (kJ/mol) |
| --- | --- |
| N[C@@H]1C[C@H](Br)CO1 | 0 |
| N[C@@H]1C[C@@H](Br)CO1 | 0 |

## C11H11N5O3S2 (±1.3 kJ/mol)

| isomer | relative enthalpy (kJ/mol) |
| --- | --- |
| Nc1ccc(N/C=N\O)cc1SCc1cc([N+](=O)[O-])sn1 | 0 |
| Nc1ccc(N/C=N/O)cc1SCc1cc([N+](=O)[O-])sn1 | 9 |

## C8H13F3N2O3 (±3 kJ/mol)

| isomer | relative enthalpy (kJ/mol) |
| --- | --- |
| CC(=O)NC1([C@@H](N)OCOC(F)(F)F)CC1 | 0 |
| NN[C@@H]1O[C@@H](OC(F)(F)F)CCC[C@H]1C=O | 76 |

## C7H7N (±0.8 kJ/mol)

| isomer | relative enthalpy (kJ/mol) |
| --- | --- |
| C=C/C=C/C=C\C#N | 0 |
| C=C/C=C/C=C/C#N | 1 |
| C=C/C=C\C=C/C#N | 8 |
| C=C/C=C\C=C\C#N | 8 |

## C4H9NO2 (±0.7 kJ/mol)

| isomer | relative enthalpy (kJ/mol) |
| --- | --- |
| NC/C=C\COO | 0 |
| NC/C=C/COO | 10 |

## C10H10ClNOS (±1 kJ/mol)

| isomer | relative enthalpy (kJ/mol) |
| --- | --- |
| CS/C=N/C(=O)Cc1ccc(Cl)cc1 | 0 |
| CS/C=N\C(=O)Cc1ccc(Cl)cc1 | 12 |